## Conformers (calculated, isolated molecules, atoms numbered as in the SMILES, hydrogens last, from a machine-learned potential, ±0.1 kcal/mol)

### CSN1CCO[C@H](CO)C1

conformer: shape | energy above the lowest (kcal/mol)
- 1: C1-S2-N3-C4 66°; O6-C7-C8-O9 59°; C7-C8-O9-H21 -50°; S2 on N3 equatorial; C8 on C7 equatorial | 0.00
- 2: C1-S2-N3-C4 -114°; O6-C7-C8-O9 58°; C7-C8-O9-H21 -49°; S2 on N3 equatorial; C8 on C7 equatorial | 1.07

### CSN1CCO[C@H](N(C)C)C1

- 1: C1-S2-N3-C4 -120°; O6-C7-N8-C9 -59°; S2 on N3 equatorial; N8 on C7 equatorial | 0.00
- 2: C1-S2-N3-C4 -117°; O6-C7-N8-C9 61°; S2 on N3 equatorial; N8 on C7 equatorial | 2.29
- 3: C1-S2-N3-C4 -121°; O6-C7-N8-C9 164°; S2 on N3 equatorial; N8 on C7 equatorial | 2.90
- 4: C1-S2-N3-C4 -74°; O6-C7-N8-C9 59°; S2 on N3 axial; N8 on C7 equatorial | 4.15
- 5: C1-S2-N3-C4 -120°; O6-C7-N8-C9 180° | 6.49

### CSN1CCO[C@H](NC(C)=O)C1

- 1: C1-S2-N3-C4 -66°; O6-C7-N8-C9 93°; C7-N8-C9-C10 177°; S2 on N3 equatorial; N8 on C7 axial | 0.00
- 2: C1-S2-N3-C4 67°; O6-C7-N8-C9 155°; C7-N8-C9-C10 -175°; S2 on N3 equatorial; N8 on C7 equatorial | 0.92
- 3: C1-S2-N3-C4 66°; O6-C7-N8-C9 73°; C7-N8-C9-C10 16°; S2 on N3 equatorial; N8 on C7 equatorial | 1.11
- 4: C1-S2-N3-C4 -123°; O6-C7-N8-C9 152°; C7-N8-C9-C10 -178°; S2 on N3 equatorial; N8 on C7 equatorial | 1.66
- 5: C1-S2-N3-C4 116°; O6-C7-N8-C9 155°; C7-N8-C9-C10 -172°; S2 on N3 axial; N8 on C7 equatorial | 3.23

### CSN1CCO[C@H](O)C1

- 1: C1-S2-N3-C4 -66°; O6-C7-O8-H18 -89°; S2 on N3 equatorial; O8 on C7 axial | 0.00
- 2: C1-S2-N3-C4 115°; O6-C7-O8-H18 -88°; S2 on N3 equatorial; O8 on C7 axial | 1.16
- 3: C1-S2-N3-C4 -66°; O6-C7-O8-H18 59°; S2 on N3 equatorial; O8 on C7 axial | 1.44
- 4: C1-S2-N3-C4 -116°; O6-C7-O8-H18 53°; S2 on N3 equatorial; O8 on C7 equatorial | 2.19
- 5: C1-S2-N3-C4 118°; O6-C7-O8-H18 59°; S2 on N3 equatorial; O8 on C7 axial | 2.24

### CSN1CCO[C@H](S(C)(=O)=O)C1

- 1: C1-S2-N3-C4 66°; O6-C7-S8-C9 52°; S2 on N3 equatorial; S8 on C7 equatorial | 0.00
- 2: C1-S2-N3-C4 67°; O6-C7-S8-C9 -48°; S2 on N3 equatorial; S8 on C7 equatorial | 0.85
- 3: C1-S2-N3-C4 -124°; O6-C7-S8-C9 53°; S2 on N3 equatorial; S8 on C7 equatorial | 1.29
- 4: C1-S2-N3-C4 123°; O6-C7-S8-C9 53°; S2 on N3 axial; S8 on C7 equatorial | 1.72
- 5: C1-S2-N3-C4 122°; O6-C7-S8-C9 -49°; S2 on N3 axial; S8 on C7 equatorial | 2.67

### CSN1CCOCC1

- 1: C1-S2-N3-C4 66°; S2 on N3 equatorial | 0.00
- 2: C1-S2-N3-C4 -117°; S2 on N3 equatorial | 1.12
- 3: C1-S2-N3-C4 -115°; S2 on N3 axial | 2.38
- 4: C1-S2-N3-C4 73°; S2 on N3 axial | 3.63